**Calculated acidities (gas phase, 298.15 K, ±0.03 eV)**

C#Cc1cccc(C(=O)c2ncccc2C(C)(C)C)c1:

{"ion_formed": "[C-]#Cc1cccc(C(=O)c2ncccc2C(C)(C)C)c1", "atom": "C", "deprotonation_enthalpy_ev": 15.894}

O=C(Cc1ccc(F)cc1)CC(O)c1cccs1:

{"ion_formed": "O=C([CH-]c1ccc(F)cc1)CC(O)c1cccs1", "atom": "C", "deprotonation_enthalpy_ev": 14.883}
{"ion_formed": "O=C([CH-]C(O)c1cccs1)Cc1ccc(F)cc1", "atom": "C", "deprotonation_enthalpy_ev": 15.074}
{"ion_formed": "O=C(Cc1ccc(F)cc1)CC([O-])c1cccs1", "atom": "O", "deprotonation_enthalpy_ev": 15.228}